# Geometry (computed, isolated molecules, Å, at the energy minimum)

27
C7H15N3O2
H -0.3602 1.8754 3.2198
H -2.3680 0.9307 1.2229
N -0.3430 0.2549 -1.6532
C -0.4476 1.2203 0.5729
O 0.7041 -2.4696 -3.4459
H -1.3023 0.0295 -1.4399
H -1.5966 0.6155 3.1370
C 1.0150 -1.5038 -2.7743
H 0.2431 -1.4973 0.5850
H 0.9754 0.5980 -3.2077
O 1.5497 1.1058 -0.7455
H 2.2693 -0.6447 -1.3948
H -1.2930 -1.3370 1.4360
H -0.0519 0.2709 3.8862
N 2.0256 -1.4980 -1.8764
H 2.5696 -2.3341 -1.7696
H 0.1744 -1.7237 2.3310
C 0.2733 -0.1735 -2.8905
C 0.0514 0.3438 1.7329
N -1.8836 1.0594 0.3457
H -0.4953 -0.2988 -3.6457
H -0.1693 2.2531 0.8055
C 0.3470 0.8638 -0.6760
C -0.5244 0.8089 3.0653
H 1.1316 0.4981 1.7568
C -0.2231 -1.1385 1.5024
H -2.2711 1.8908 -0.0797
SMILES: CC(C)[C@H](N)C(=O)NCC(N)=O

34
C13H19NO
C -0.8807 3.3092 -1.3798
C -1.3206 -2.9614 -0.2639
H -3.3044 -2.1980 -0.5729
H -1.9702 3.3232 -1.3761
H 1.1835 -1.0419 3.0097
H -0.5493 3.5498 -2.3924
C -0.8659 0.8465 -1.8698
H 1.7367 -2.5954 2.3864
C -2.2263 -1.0616 0.8971
H -0.6863 1.7397 0.0677
H -3.0407 -0.3746 1.0816
H -0.5367 -0.1395 -1.5409
H -1.4294 -3.7621 -0.9821
C 2.3744 -0.8943 1.2371
C 1.1733 1.9826 -0.9263
H 2.5925 -1.4759 0.3398
C 0.0303 -1.7956 1.3762
C 1.3377 -1.6214 2.1006
C -0.1288 -2.8160 0.4369
C -1.0308 -0.9171 1.5940
H -1.9556 0.8333 -1.8857
H 1.5552 2.1731 -1.9316
C -0.3528 1.9470 -0.9521
H 3.3017 -0.7754 1.7981
H 1.9157 -0.0030 -1.0865
H -0.9112 -0.1141 2.3097
H -0.5293 4.0970 -0.7136
O 1.5704 1.3017 1.7409
H -0.5188 1.0085 -2.8937
C -2.3750 -2.0836 -0.0331
N 1.7728 0.7543 -0.4445
H 1.5118 2.7860 -0.2742
H 0.6847 -3.5100 0.2627
C 1.8723 0.4888 0.8806
SMILES: CC(C)CNC(=O)CCc1ccccc1

22
C10H10BrF
H -1.7626 -3.0723 -1.7072
C 0.0398 -0.7727 0.0599
C 1.7723 0.6126 1.2642
Br 0.1759 -1.1315 2.8840
C -0.4377 0.3961 -0.5402
F -2.7642 -1.0226 -2.9230
H 0.7840 2.0887 -0.9219
C -1.8440 -0.9458 -1.9478
C -0.4395 -2.0151 -0.3653
C -1.3922 0.2957 -1.5557
H -0.0714 -2.9119 0.1162
H 0.0487 1.6508 2.0020
H 2.3646 0.6401 2.1767
C -1.3833 -2.1189 -1.3721
C 0.0793 1.7596 -0.1517
H 2.4641 0.6822 0.4176
H 1.7655 -1.5421 1.0596
H 1.2893 2.7129 1.3526
C 0.7796 1.7624 1.1991
H -0.7458 2.4724 -0.1629
C 1.0606 -0.7214 1.1543
H -1.7830 1.1807 -2.0384
SMILES: Fc1ccc2c(c1)CCC[C@H]2Br

20
C5H13NSi
H -0.7419 -2.6441 -0.4793
H 2.0192 1.6891 -0.7744
C 1.1248 -0.2650 1.4595
C 0.3021 1.0026 1.2680
C -0.2131 -0.3387 0.8135
H 1.2278 -0.6577 2.4595
H 1.3552 3.4403 0.7162
H 0.0022 -2.1000 -1.9953
H -1.7771 0.8505 -0.8761
H -0.1852 2.6440 -0.9194
H 1.9878 -0.3881 0.8205
H -0.1530 1.4000 2.1665
H 0.9861 -2.2392 -0.5319
H -2.3816 -0.8098 -0.6983
N -0.2714 -0.5724 -0.6006
Si 0.8901 2.2289 0.0048
C 0.0058 -1.9648 -0.9149
C -1.5755 -0.1903 -1.1195
H -1.5854 -0.3034 -2.2024
H -1.0169 -0.7820 1.4036
SMILES: CN(C)[C@H]1C[C@H]1[SiH3]